Weakest bonds of unstable molecules (calculated, gas phase, 298.15 K, machine-learned potential, ±0.5 kcal/mol)

{"molecule": "CN(CCF)[N+](=O)[O-]", "weakest_bond": "N-N", "bond_dissociation_enthalpy_kcal_per_mol": 47.4}
{"molecule": "C=CCOOC", "weakest_bond": "O-O", "bond_dissociation_enthalpy_kcal_per_mol": 38.7}
{"molecule": "CCCC(C)N[N+](=O)[O-]", "weakest_bond": "N-N", "bond_dissociation_enthalpy_kcal_per_mol": 51.9}
{"molecule": "COOCCCCO", "weakest_bond": "O-O", "bond_dissociation_enthalpy_kcal_per_mol": 38.9}